Bonds broken and formed (computed, isolated molecules, 298.15 K, bond dissociation enthalpies in kJ/mol, ±3 kJ/mol):

NCN1CCC(Cc2ccccc2)CC1=O + methane, C → CC1CCN(CN)C(=O)C1 + toluene, Cc1ccccc1
Broken: C-C in NCN1CCC(Cc2ccccc2)CC1=O 323, C-H in methane, C 438
Formed: C-C in CC1CCN(CN)C(=O)C1 374, C-H in toluene, Cc1ccccc1 375
ΔH = 761 - 749 = 12 kJ/mol